## Deprotonation enthalpies (computed, isolated molecules, 298.15 K, machine-learned potential, ±0.02 eV)

### CC1CCSCC1NNC#N

| ion formed | atom | deprotonation enthalpy (eV) |
| --- | --- | --- |
| CC1CCSCC1N[N-]C#N | N | 14.816 |
| CC1CCSCC1[N-]NC#N | N | 15.656 |

### CC1CNC(C#N)O1

| ion formed | atom | deprotonation enthalpy (eV) |
| --- | --- | --- |
| CC1C[N-]C(C#N)O1 | N | 15.785 |
| CC1CN[C-](C#N)O1 | C | 16.201 |

### CC1CNC1N(C)C

| ion formed | atom | deprotonation enthalpy (eV) |
| --- | --- | --- |
| CC1C[N-]C1N(C)C | N | 16.839 |

### CC1CNC1[N+](=O)[O-]

| ion formed | atom | deprotonation enthalpy (eV) |
| --- | --- | --- |
| CC1CN[C-]1[N+](=O)[O-] | C | 15.642 |

### CC1CNC2CCSCC12C(F)F

| ion formed | atom | deprotonation enthalpy (eV) |
| --- | --- | --- |
| CC1C[N-]C2CCSCC12C(F)F | N | 16.395 |

### CC1CNC2NCCC12

| ion formed | atom | deprotonation enthalpy (eV) |
| --- | --- | --- |
| CC1CNC2[N-]CCC12 | N | 16.746 |
| CC1C[N-]C2NCCC12 | N | 16.822 |

### CC1CNCC(C=NCc2c(Br)cc(Br)cc2C(C)(C)C)C1

| ion formed | atom | deprotonation enthalpy (eV) |
| --- | --- | --- |
| CC1C[N-]CC(C=NCc2c(Br)cc(Br)cc2C(C)(C)C)C1 | N | 16.748 |

### CC1CNCC(Cl)C1

| ion formed | atom | deprotonation enthalpy (eV) |
| --- | --- | --- |
| CC1C[N-]CC(Cl)C1 | N | 16.486 |